Geometry (computed, gas phase, Å, at the energy minimum)

45
C15H26N2OS
C -0.816 1.352 -4.649
C -1.943 2.312 -4.282
C -1.302 0.618 1.931
H -2.021 1.437 1.960
H -2.497 2.616 -5.170
H -0.064 -1.679 2.854
C 1.943 -2.385 2.996
H 4.085 -2.657 3.105
H 3.569 -0.598 4.347
H 0.346 1.673 -2.860
C -1.239 0.077 0.502
H 1.271 -2.322 0.565
C -2.072 1.129 -2.087
N -2.617 -0.060 0.043
C -2.872 1.656 -3.267
H -1.221 -2.025 0.881
H 0.613 0.090 -3.613
H 1.736 -3.371 2.576
C -0.140 0.843 -3.389
H 3.529 -1.931 1.604
H -3.623 2.362 -2.908
H 1.829 -2.470 4.081
H -0.663 0.789 -0.097
H 1.448 -0.586 0.507
H -0.580 -1.546 -0.684
S 0.231 1.379 2.506
C 3.370 -1.948 2.685
C 0.912 -1.380 2.462
H -1.581 1.976 -1.585
O -1.071 0.216 -2.518
C -0.583 -1.294 0.377
N 2.628 0.428 2.814
H -1.219 0.499 -5.198
H 1.158 -0.093 4.149
H -1.659 -0.138 2.630
H 2.737 0.622 1.826
C 3.614 -0.555 3.255
H 4.603 -0.185 2.988
H -1.516 3.219 -3.844
C -2.952 0.404 -1.090
H -3.399 0.816 -3.727
H -3.992 0.270 -1.385
H -0.078 1.840 -5.287
C 0.836 -1.389 0.930
C 1.264 -0.012 3.063

Structure: C(=N/[C@@H]1CC[C@H]2CCCN[C@H]2SC1)/[C@@H]1CCCCO1

45
C15H26N2OS
C 0.966 1.792 -0.301
H 1.077 2.003 -1.365
H -0.444 0.729 3.280
C -0.581 0.421 1.181
C 2.628 1.477 2.068
H 3.454 -0.173 5.479
C 0.195 0.484 -0.134
C -1.666 -0.938 -3.058
C 4.243 0.911 3.785
H 0.429 2.633 0.137
H -0.857 -0.620 1.361
H -2.887 -3.788 -4.062
H 2.444 2.444 2.549
H -1.099 -0.738 -3.983
H -0.048 -1.517 -1.684
C 1.585 0.488 2.607
H -2.162 -2.517 -5.064
H -4.617 -2.284 -5.101
H 3.494 -1.090 3.978
C 3.290 -0.103 4.402
C -4.065 -1.971 -4.214
H 0.159 2.074 2.354
H 0.919 -0.339 -0.180
O -1.980 -2.323 -3.022
C -2.918 -0.080 -3.053
C 0.149 0.981 2.398
C 1.851 0.294 4.105
H -4.751 0.085 -4.189
H -3.318 -0.194 -5.163
H -3.438 -0.243 -2.106
H -2.634 0.971 -3.090
N -0.769 0.373 -1.223
H 1.154 -0.452 4.494
H -4.660 -2.240 -3.339
H 5.282 0.611 3.916
S 2.679 1.735 0.266
H -1.513 0.972 1.039
C -3.812 -0.467 -4.226
H 1.734 -0.473 2.101
C -0.747 -0.700 -1.897
N 4.007 1.111 2.360
H 4.231 0.264 1.849
H 4.120 1.879 4.279
H 1.621 1.234 4.620
C -2.743 -2.713 -4.153

Structure: C(=N\[C@@H]1CC[C@@H]2CCCN[C@H]2SC1)/[C@@H]1CCCCO1

23
C11H9F3
C -0.824 0.107 -0.320
C 1.101 -1.358 -0.433
C 0.804 4.201 0.211
F 1.806 -3.620 1.538
H -1.593 3.472 -0.648
C -1.556 -0.940 0.248
H 1.767 4.425 0.647
H -2.517 1.329 -0.905
F 1.823 -4.074 -0.563
H 2.129 -1.532 -0.718
C 0.510 -0.127 -0.672
C -0.969 -2.173 0.497
C -0.968 2.623 -0.393
H -2.595 -0.782 0.504
F 0.149 -4.672 0.656
C -1.489 1.395 -0.569
C 0.337 2.947 0.158
H 0.229 5.028 -0.183
C 0.363 -2.379 0.158
C 1.030 -3.690 0.445
H 1.076 0.650 -1.164
H 0.933 2.141 0.565
H -1.544 -2.971 0.942

Structure: C=C/C=C\c1ccc(C(F)(F)F)cc1